**Ladder of single atoms of H and Li, H8Li8, calculated**

Start (Å):
Li 0.07 1.37 -0.00
Li 0.03 2.65 -0.01
Li -0.04 3.94 -0.08
Li -0.02 5.38 0.13
Li -0.06 6.76 0.01
Li 0.15 8.00 -0.03
H 2.88 0.04 0.01
H 2.83 1.36 -0.01
H 2.79 2.57 -0.04
H 2.74 4.02 -0.03
H 2.81 5.37 -0.01
H 2.77 6.64 -0.06
H 2.75 8.12 -0.07
Li 1.50 1.36 -0.05
H 1.33 4.22 0.02
Li 1.48 6.81 -0.01

Relaxed: H2Li8 and 3 H2 (hydrogen)
Energy released: 723 kcal/mol, ±2%

Heated to 2200 K, 1.5 ps at each temperature: H2Li4, 2 Li2 and 3 H2 (hydrogen)

---

**Star of single atoms of S, S21**

Start (Å):
S -0.02 7.64 -0.04
S -0.71 5.52 0.08
S -1.29 3.34 -0.02
S -1.95 1.39 0.08
S -2.79 -0.80 -0.08
S -3.42 -2.86 -0.07
S -4.07 -4.82 -0.05
S -1.97 -4.30 0.03
S -0.17 -3.06 -0.02
S 1.45 -1.70 -0.00
S 3.38 -0.45 0.10
S 5.10 0.71 0.01
S 6.86 2.05 0.03
S 3.44 2.38 0.07
S 1.11 2.35 0.05
S -3.24 2.36 -0.01
S -5.62 2.31 -0.07
S -5.14 0.87 -0.01
S 2.16 -4.26 0.07
S 3.75 -5.51 -0.04
S 3.45 -2.81 0.07

Relaxed: S11, S5, S3 and S2
Energy released: 2263 kJ/mol, ±2%

Relaxed positions (Å):
S 0.32 4.02 3.81
S -0.44 2.50 4.64
S -2.68 1.84 1.26
S -0.64 1.47 1.09
S -3.58 -1.62 -2.67
S -3.28 -2.60 -0.99
S -0.69 -2.85 0.95
S -1.62 -1.52 -0.19
S 0.52 0.45 -2.60
S 1.69 -0.14 -1.19
S 4.84 -0.28 0.32
S 4.41 1.56 0.07
S 4.33 2.46 -1.62
S 2.83 2.12 1.49
S 2.65 0.61 2.62
S -1.77 1.82 -0.60
S -4.86 0.09 -1.98
S -5.19 -0.21 -0.13
S 0.73 -3.12 -2.04
S 0.30 -4.20 -0.39
S 2.44 -2.05 -1.69

Heated to 2200 K, 1.5 ps at each temperature: 2 S4, 3 S3 and 2 S2

---

**Wheel of single atoms of O, O27**

Start (Å):
O 4.26 -0.08 -0.06
O 3.87 1.38 -0.01
O 3.09 2.54 -0.04
O 2.07 3.60 -0.02
O 0.70 4.02 -0.03
O -0.61 4.05 0.09
O -2.11 3.73 0.10
O -3.21 2.69 -0.00
O -3.78 1.42 -0.02
O -4.24 0.05 -0.03
O -3.87 -1.34 -0.02
O -3.07 -2.55 -0.03
O -2.16 -3.74 -0.02
O -0.81 -4.10 -0.03
O 0.72 -4.09 0.04
O 2.17 -3.62 -0.04
O 2.95 -2.65 0.04
O 3.81 -1.36 -0.05
O -2.75 -0.06 0.02
O -1.37 -0.01 0.07
O -0.05 -0.01 0.03
O 1.34 -0.03 0.08
O 2.79 -0.02 -0.02
O -0.06 -2.78 -0.06
O -0.06 -1.35 0.00
O -0.05 1.42 -0.07
O 0.02 2.76 -0.01

Relaxed: 13 O2 and O
Energy released: 1590 kcal/mol, ±2%